# Reaction energies (calculated, isolated molecules, 298.15 K, ±0.7 kcal/mol)

reaction	type	ΔH (kcal/mol)
COc1ccncc1Cl + nitric acid (O[N+](=O)[O-]) ⇌ COc1cc([N+](=O)[O-])ncc1Cl + water (O)	nitration of the aromatic ring with nitric acid	-28.5
O=C(Cc1ccc([N+](=O)[O-])cc1)SCO + nitric acid (O[N+](=O)[O-]) ⇌ O=C(Cc1ccc([N+](=O)[O-])c([N+](=O)[O-])c1)SCO + water (O)	nitration of the aromatic ring with nitric acid	-18.6
FCC=NCC(F)(F)F + methane (C) ⇌ CCN=CCF + fluoroform (FC(F)F)	exchange of groups with methane	6.3